Computed tautomeric equilibria (gas phase, 298.15 K, ±2 kJ/mol):

tautomer A: tautomer B | ΔH (A to B) (kJ/mol) | ΔG (A to B) (kJ/mol) | B at equilibrium (%)
CC(C)c1cccc(C(N)=O)n1: CC(C)c1cccc(C(=N)O)n1 | 48 | 51 | <1
CC(C)c1cccc(C(N)=O)n1: CC(C)=C1C=CC=C(C(=N)O)N1 | 157 | 154 | <1
CC(C)c1cccc(C(N)=O)n1: CC(C)=C1C=CC=C(C(N)=O)N1 | 101 | 96 | <1
CC(C)c1cccc(C=O)n1: CC(C)=C1C=CC=C(C=O)N1 | 78 | 75 | <1